Heats of reaction (calculated, isolated molecules, 298.15 K, ±3 kJ/mol)

{"reaction": "CC(=O)N1CCC2(C(Cl)CO)OCCCC12 + Cl → CC(=O)N1CCC2(CCO)OCCCC12 + ClCl", "delta_h_kj_per_mol": 116}
{"reaction": "C=CC12CCN(C(C)=O)C1CCCO2 + O → CC(=O)N1CCC2(CCO)OCCCC12", "delta_h_kj_per_mol": -47}
{"reaction": "CC(=O)N1CCC2(CC=O)OCCCC12 + [H][H] → CC(=O)N1CCC2(CCO)OCCCC12", "delta_h_kj_per_mol": -76}
{"reaction": "CC(=O)N1CCC2(CCO)OCCC(Cl)C12 + Cl → CC(=O)N1CCC2(CCO)OCCCC12 + ClCl", "delta_h_kj_per_mol": 126}
{"reaction": "CC + O=CN1CCC2(CCO)OCCCC12 → CC(=O)N1CCC2(CCO)OCCCC12 + C", "delta_h_kj_per_mol": -32}
{"reaction": "C=CC=COCC(CN)CO → C=CC=COCC(=C)CN + O", "delta_h_kj_per_mol": 41}
{"reaction": "C=C(CN)COC=CCCCl → C=CC=COCC(=C)CN + Cl", "delta_h_kj_per_mol": 44}
{"reaction": "C=CC=COCC + C=CCN → C=CC=COCC(=C)CN + C", "delta_h_kj_per_mol": -18}
{"reaction": "C=CC=COCC(C)CN → C=CC=COCC(=C)CN + [H][H]", "delta_h_kj_per_mol": 127}
{"reaction": "C=CC=COCC(Br)(CN)CBr → C=CC=COCC(=C)CN + BrBr", "delta_h_kj_per_mol": 128}
{"reaction": "C=CC1CC=CCC1OCC(=C)CN → C=CC=COCC(=C)CN + C=CC=C", "delta_h_kj_per_mol": 141}
{"reaction": "C=CC=COCC(=C)C(N)Cl + Cl → C=CC=COCC(=C)CN + ClCl", "delta_h_kj_per_mol": 145}
{"reaction": "C=C(CN)COC=CC1CC=CCC1 → C=CC=COCC(=C)CN + C=CC=C", "delta_h_kj_per_mol": 148}